**Computed reaction enthalpies from bond strengths (isolated molecules, 298.15 K, bond dissociation enthalpies in kJ/mol, ±2 kJ/mol)**

N#CC(N)(F)CCc1ccccc1 + C → CC#N + NC(F)CCc1ccccc1
Broken: C-C in N#CC(N)(F)CCc1ccccc1 473.6, C-H in C 438.0
Formed: C-C in CC#N 511.7, C-H in NC(F)CCc1ccccc1 412.5
ΔH = 911.6 - 924.2 = -12.6 kJ/mol

O=C(Cc1ccc(Cl)cc1)NO + Br → O=C(Br)Cc1ccc(Cl)cc1 + NO
Broken: C-N in O=C(Cc1ccc(Cl)cc1)NO 331.2, Br-H in Br 364.7
Formed: C-Br in O=C(Br)Cc1ccc(Cl)cc1 290.3, N-H in NO 354.8
ΔH = 695.9 - 645.1 = 50.8 kJ/mol

C#Cc1ccccn1 + BrBr → C#Cc1ncccc1Br + Br
Broken: C-H in C#Cc1ccccn1 476.3, Br-Br in BrBr 192.5
Formed: C-Br in C#Cc1ncccc1Br 340.5, H-Br in Br 364.7
ΔH = 668.8 - 705.2 = -36.4 kJ/mol

COC(C)(C)CCc1ccccc1 + Cl → COC(C)(CCl)CCc1ccccc1 + [H][H]
Broken: C-H in COC(C)(C)CCc1ccccc1 428.0, Cl-H in Cl 431.1
Formed: C-Cl in COC(C)(CCl)CCc1ccccc1 354.5, H-H in [H][H] 435.4
ΔH = 859.1 - 789.9 = 69.2 kJ/mol